# Calculated electron affinities of radicals (isolated molecules, 298.15 K, from a machine-learned potential, ±0.4 kcal/mol)

radical	anion	electron affinity (kcal/mol)
CC(=N[O])N(C)C	CC(=N[O-])N(C)C	31.6